Enthalpies of isomers of C7H8O3, calculated (isolated molecules, 298.15 K, ±0.5 kcal/mol)

isomer,enthalpy above the lowest of these (kcal/mol)
O/C=C(\O)Cc1ccco1,0.0
CC#C[C@H](O)/C=C/C(=O)O,12.4